Computed positions (pm) and forces (nN, ±0.014), one bond to hydrogen stretched or pressed. Atoms in the order of the SMILES, hydrogens last

| molecule | bond | relaxed length (pm) | length (pm) | force on H, away from its neighbour (nN) | energy above the relaxed shape (zJ) |
| --- | --- | --- | --- | --- | --- |
| NCCC(=O)/C=C\O | N1–H9 | 101.1 | 131.5 | -8.613 | 179 |
| C[Si](C)(C)COC(=O)CCC#N | C4–H19 | 109.1 | 141.8 | -7.199 | 160 |
| N[SiH2]Cc1ccco1 | C7–H17 | 107.3 | 139.6 | -8.106 | 176 |
| CC(=O)CC/C(=N/O)OC(F)(F)F | C1–H16 | 109.1 | 130.9 | -6.335 | 85 |

NCCC(=O)/C=C\O

17
positions, forces
N 163.1 -186.3 -47.8 -6.295 -0.447 -4.102
C 136.0 -131.3 84.8 -0.609 -0.160 -0.179
C 94.1 13.9 73.2 -0.028 -0.038 -0.048
C -38.4 32.7 3.9 0.026 0.030 -0.001
O -106.4 -65.1 -30.3 -0.146 0.053 0.008
C -83.9 168.0 -20.7 0.012 -0.053 0.001
C -202.4 190.3 -82.5 -0.034 0.043 -0.018
O -284.5 95.4 -124.2 0.024 -0.002 0.007
H 49.0 -204.8 -110.5 7.337 0.915 4.443
H 207.1 -276.9 -39.7 -0.433 -0.329 -0.128
H 59.0 -186.4 139.8 0.035 0.032 0.056
H 228.0 -136.3 143.1 0.095 -0.063 -0.073
H 86.0 60.2 171.9 0.008 0.013 0.028
H 169.5 70.3 17.8 0.011 0.017 -0.010
H -23.4 251.9 9.6 0.004 0.003 0.002
H -238.6 290.3 -102.5 0.006 -0.015 0.008
H -240.5 10.1 -100.5 -0.012 0.003 0.007

C[Si](C)(C)COC(=O)CCC#N

27
positions, forces
C -343.8 82.8 -7.3 -0.015 0.113 0.056
Si -157.8 76.2 -22.7 0.463 -0.222 -0.039
C -106.7 -33.1 -164.3 -0.048 0.038 0.000
C -86.8 247.4 -43.2 5.860 -0.260 -0.283
C -94.3 6.7 142.0 -0.002 0.004 0.023
O 51.0 6.3 148.3 -0.002 -0.024 0.017
C 111.2 -105.1 107.0 -0.025 0.058 0.012
O 54.5 -203.6 66.8 -0.015 -0.036 -0.009
C 261.4 -93.7 118.4 0.022 0.057 -0.053
C 330.0 -168.9 4.6 0.022 0.006 0.051
C 301.4 -105.9 -124.3 -0.040 0.075 -0.148
N 276.3 -52.4 -223.7 0.033 -0.055 0.109
H -375.1 146.1 75.9 0.001 -0.020 -0.021
H -385.9 -16.6 8.3 0.041 -0.007 -0.003
H -388.1 123.5 -98.2 -0.032 0.017 -0.034
H -151.4 3.3 -257.1 0.017 -0.017 0.005
H -139.3 -135.9 -148.5 -0.003 -0.003 -0.002
H 1.5 -34.1 -178.1 -0.014 0.012 0.014
H 54.8 242.7 -49.5 -7.187 0.264 0.316
H -114.8 312.6 39.7 0.459 0.055 0.032
H -122.6 293.4 -135.4 0.481 0.027 -0.061
H -125.0 70.5 224.8 0.014 -0.010 -0.006
H -130.9 -94.3 160.6 0.000 0.012 -0.008
H 290.6 -138.4 213.4 0.007 -0.020 0.035
H 290.6 11.0 120.3 -0.016 -0.032 -0.004
H 437.9 -170.3 19.3 -0.006 -0.003 0.006
H 294.2 -271.6 1.3 -0.013 -0.027 -0.003

N[SiH2]Cc1ccco1

17
positions, forces
N 41.8 -245.3 -71.5 0.001 0.035 0.037
Si 26.3 -112.9 -178.6 -0.019 -0.033 -0.023
C 98.1 38.7 -94.2 -0.009 -0.016 0.043
C 20.5 80.3 25.2 -0.014 0.167 -0.115
C -52.7 190.4 55.9 0.095 -0.173 0.011
C -106.6 168.6 187.0 -0.217 0.069 0.339
C -62.5 46.9 225.9 -0.687 -4.215 5.959
O 14.9 -9.2 128.6 -0.104 -0.251 0.480
H 14.0 -233.5 24.6 0.011 -0.006 -0.022
H 26.1 -339.5 -103.0 -0.012 -0.021 -0.010
H 102.1 -145.1 -301.2 0.003 0.006 -0.004
H -112.2 -78.4 -219.0 0.010 0.004 0.009
H 98.7 121.5 -165.3 -0.012 -0.004 0.017
H 201.7 17.9 -66.9 0.007 0.008 0.004
H -65.9 276.6 -6.9 -0.019 0.036 -0.001
H -169.2 234.8 244.0 -0.006 0.002 0.018
H -79.0 -29.0 341.9 0.972 4.394 -6.742

CC(=O)CC/C(=N/O)OC(F)(F)F

21
positions, forces
C -273.5 36.0 -157.5 -4.254 1.319 3.038
C -146.8 83.1 -91.8 -0.254 0.107 0.339
O -62.1 145.7 -151.4 -0.057 -0.015 -0.106
C -131.6 50.3 55.5 0.060 0.045 -0.001
C 13.7 48.3 99.6 -0.026 -0.005 -0.029
C 88.0 -67.4 40.6 0.025 0.008 0.004
N 27.5 -152.9 -31.2 0.003 0.017 0.014
O 111.5 -254.6 -75.6 -0.046 -0.039 -0.050
O 221.1 -88.2 70.2 0.001 -0.034 0.009
C 302.1 16.3 98.3 -0.070 -0.011 -0.005
F 425.1 -30.2 104.9 0.038 -0.016 0.007
F 296.7 110.7 5.0 0.007 0.038 -0.029
F 273.0 73.6 215.2 0.012 0.008 0.012
H -282.4 78.1 -257.0 -0.242 0.139 0.075
H -270.9 -72.9 -163.3 -0.265 0.059 0.186
H -377.5 68.4 -84.9 5.039 -1.571 -3.504
H -184.5 128.5 110.7 0.001 -0.022 -0.024
H -181.4 -43.9 77.6 -0.027 -0.037 0.008
H 20.7 42.2 208.2 -0.005 -0.001 0.012
H 61.6 141.1 68.6 0.010 -0.012 0.001
H 52.0 -307.2 -129.7 0.050 0.024 0.040